Calculated acidities (gas phase, 298.15 K, machine-learned potential, ±0.5 kcal/mol)

**CS(=O)CC(=O)OO[N+](=O)[O-]**

ion formed: atom, deprotonation enthalpy (kcal/mol)
CS(=O)[CH-]C(=O)OO[N+](=O)[O-]: C, 332.5

**Nc1ccc(CC(=O)OO[N+](=O)[O-])cc1**

[NH-]c1ccc(CC(=O)OO[N+](=O)[O-])cc1: N, 358.0

**O=C(CB(O)O)OO[N+](=O)[O-]**

O=C(CB([O-])O)OO[N+](=O)[O-]: O, 345.1